Electron affinities of radicals (calculated, gas phase, 298.15 K, machine-learned potential, ±2 kJ/mol)

| radical | anion | electron affinity (kJ/mol) |
| --- | --- | --- |
| [CH2]C(=O)OCC(CCO)OC(C)=O | [CH2-]C(=O)OCC(CCO)OC(C)=O | 234.5 |
| CC(=O)OCC(CC[O])OC(C)=O | CC(=O)OCC(CC[O-])OC(C)=O | 223.1 |
| [CH2]C(=O)OC(CCO)COC(C)=O | [CH2-]C(=O)OC(CCO)COC(C)=O | 203.7 |
| [CH2]C(=O)C(O)O | [CH2-]C(=O)C(O)O | 237.2 |
| CC(=O)[C](O)O | CC(=O)[C-](O)O | 99.4 |
| [NH]C(=S)CCN | [NH-]C(=S)CCN | 284.7 |
| CSc1ccc2c(c1)[N]C(C(C)C)=N2 | CSc1ccc2nc(C(C)C)[n-]c2c1 | 296.2 |
| [O]C1=NCCO1 | [O-]C1=NCCO1 | 267.1 |
| [CH2]C(=O)c1cc(CC)nc(Cl)n1 | [CH2-]C(=O)c1cc(CC)nc(Cl)n1 | 241.6 |
| CP(C)C1[C](S(N)(=O)=O)c2c(C#N)ccc(Cl)c21 | CP(C)C1c2c(Cl)ccc(C#N)c2[C-]1S(N)(=O)=O | 286.9 |
| CP(C)C1c2c(Cl)ccc(C#N)c2C1S([NH])(=O)=O | CP(C)C1c2c(Cl)ccc(C#N)c2C1S([NH-])(=O)=O | 368.7 |